Reaction energies, computed (gas phase, 298.15 K, from a machine-learned potential, ±0.6 kcal/mol)

reaction: reaction enthalpy (kcal/mol) | ΔG (kcal/mol)
ONC1CCCC(O)N1 + ClCl = ONC1CC(Cl)CC(O)N1 + Cl: -30.3 | -29.6
ONC1CCCC(O)N1 = O=C1CCCC(NO)N1 + [H][H]: 2.3 | -7.0
ONC1CCCCN1 + ClCl = ONC1CCCC(Cl)N1 + Cl: -36.4 | -35.8
ONC1CCCCN1 + ClCl = ONC1(Cl)CCCCN1 + Cl: -36.6 | -35.8
ONC1CCCCS1 + ClCl = ONC1CC(Cl)CCS1 + Cl: -31.5 | -31.2
ONC1CCCCS1 + OO = O=S1CCCCC1NO + O: -54.6 | -53.2